## Calculated enthalpies of isomers (isolated molecules, 298.15 K)

### C7H17NO3 (±0.9 kJ/mol)

isomer: relative enthalpy (kJ/mol)
COCC[C@@H](O)[C@@H](O)N(C)C: 0.0
COCC[C@@H](O)[C@H](O)N(C)C: 6.3

### C17H11N (±1.2 kJ/mol)

C#Cc1cccc(/C=C/c2ccc(C#N)cc2)c1: 0.0
C#Cc1cccc(/C=C\c2ccc(C#N)cc2)c1: 11.9

### C13H12BrN (±3 kJ/mol)

Nc1cc(Br)cc(Cc2ccccc2)c1: 0.0
Brc1cccc(NCc2ccccc2)c1: 33.5

### C17H29N3O3S (±1.4 kJ/mol)

CC(=O)N(OCCC[C@@H]1CCCC[C@@H]1C)c1snc(N(C)C)c1O: 0.0
CC(=O)N(OCCC[C@@H]1CCCC[C@H]1C)c1snc(N(C)C)c1O: 8.0

### C13H10F3N3O3 (±4 kJ/mol)

CC(=O)N(N)c1nc(OC(F)(F)F)cc2ccc(C=O)cc12: 0.0
O=C(Oc1cnccn1)c1cc(CCO)ncc1C(F)(F)F: 20.5
NCc1cccc(OC(=O)c2ncccn2)c1OC(F)(F)F: 23.3

### C19H28N2O (±1.3 kJ/mol)

O[C@@H](c1ccccc1)[C@@]12CCCC[C@@H]1NC[C@@H]1CCNC[C@H]12: 0.0
O[C@@H](c1ccccc1)[C@@]12CCCC[C@H]1NC[C@@H]1CCNC[C@H]12: 8.8
O[C@@H](c1ccccc1)[C@@]12CCCC[C@@H]1NC[C@H]1CCNC[C@H]12: 27.3
O[C@@H](c1ccccc1)[C@@]12CCCC[C@H]1NC[C@H]1CCNC[C@@H]12: 27.4

### C8H8O4 (±2 kJ/mol)

O=C(O)OCOc1ccccc1: 0.0
O=C(O)C[C@@H]1O[C@@H]1c1ccco1: 149.3
C#C[C@@H]1COC(=O)[C@H]1C(=O)OC: 167.3
C=C/C=C(/C=O)C(=O)C(=O)OC: 177.4
C#CC(=O)/C=C/[C@@H](O)C(=O)OC: 268.5

### C7H11N3O (±2 kJ/mol)

N#C[C@@H]1CCN(CN)C(=O)C1: 0.0
CN/C=C\c1nc(O)[nH]c1C: 36.4
N#CN1CC[C@@H](CN)CC1=O: 40.7
CNNc1cccc(NO)c1: 277.1